Reaction energies (calculated, gas phase, 298.15 K, ±1.8 to 4 kJ/mol):

reaction: type | ΔH (kJ/mol) | ΔG (kJ/mol)
CC(C)(CS)S(C)(=O)=O + chlorine, ClCl = CC(C)(CS)S(=O)(=O)CCl + hydrogen chloride, Cl: chlorination of a saturated carbon | -90.3 | -87.0
CC(C)(CS)S(C)(=O)=O + methane, C = CC(C)(C)S(C)(=O)=O + methanethiol, CS: exchange of groups with methane | 10.0 | 0.7
CC(C)(CS)S(C)(=O)=O + methane, C = ethane, CC + CC(CS)S(C)(=O)=O: exchange of groups with methane | 21.9 | 15.0
CC(C)(CS)S(C)(=O)=O + chlorine, ClCl = CC(C)(C(S)Cl)S(C)(=O)=O + hydrogen chloride, Cl: chlorination of a saturated carbon | -104.3 | -98.2
C=CCN1C=CCC1 + chlorine, ClCl = C=CCN1C=CCC1Cl + hydrogen chloride, Cl: chlorination of a saturated carbon | -144.8 | -142.9
C=CCN1C=CCC1 + hydrogen bromide, Br = BrCCCN1C=CCC1: addition of hydrogen bromide to the C=C bond | -72.5 | -28.3
C=CCN1C=CCC1 + 1,3-butadiene, C=CC=C = C1=CCC(CN2C=CCC2)CC1: Diels-Alder reaction with 1,3-butadiene | -168.2 | -106.3
C=CCN1C=CCC1 + hydrogen bromide, Br = C=CCN1CCCC1Br: addition of hydrogen bromide to the C=C bond | -89.1 | -45.3
C#CCB(C)C + hydrogen, [H][H] = C=CCB(C)C: hydrogenation of the C#C bond to C=C | -160.8 | -123.7
C#CCB(C)C + methane, C = acetylene, C#C + CCB(C)C: exchange of groups with methane | 41.5 | 40.9
C#CCB(C)C + chlorine, ClCl = C#CCB(C)CCl + hydrogen chloride, Cl: chlorination of a saturated carbon | -112.5 | -108.7
O=Cc1nc(O)cs1 + hydrogen, [H][H] = OCc1nc(O)cs1: hydrogenation of the C=O bond | -67.1 | -32.7
O=Cc1nc(O)cs1 + methane, C = formaldehyde, C=O + Cc1nc(O)cs1: exchange of groups with methane | 40.9 | 32.5
O=Cc1nc(O)cs1 + chlorine, ClCl = O=Cc1nc(O)c(Cl)s1 + hydrogen chloride, Cl: chlorination of the aromatic ring | -97.7 | -96.2
O=Cc1nc(O)cs1 + water, O = Oc1csc(C(O)O)n1: hydration of the carbonyl group | -16.5 | 29.9
ClCOc1cccc(-c2ccccc2)c1 + water, O = OCOc1cccc(-c2ccccc2)c1 + hydrogen chloride, Cl: exchange of chlorine for hydroxyl | 1.1 | 2.9
ClCOc1cccc(-c2ccccc2)c1 + chlorine, ClCl = ClC(Cl)Oc1cccc(-c2ccccc2)c1 + hydrogen chloride, Cl: chlorination of a saturated carbon | -107.7 | -104.0
ClCOc1cccc(-c2ccccc2)c1 + nitric acid, O[N+](=O)[O-] = O=[N+]([O-])c1cccc(-c2cccc(OCCl)c2)c1 + water, O: nitration of the aromatic ring with nitric acid | -127.6 | -120.4
ClCOc1cccc(-c2ccccc2)c1 + chlorine, ClCl = ClCOc1cc(-c2ccccc2)ccc1Cl + hydrogen chloride, Cl: chlorination of the aromatic ring | -112.7 | -110.4
COC(=O)CC(=O)OCCO + water, O = methanol, CO + O=C(O)CC(=O)OCCO: hydrolysis of the C(=O)-O bond | 23.0 | 17.3
COC(=O)CC(=O)OCCO + water, O = COC(=O)CC(=O)O + ethylene glycol, OCCO: hydrolysis of the C(=O)-O bond | 24.9 | 15.9
COC(=O)CC(=O)OCCO + methane, C = ethanol, CCO + COC(=O)CC(=O)OC: exchange of groups with methane | 33.9 | 19.3
COC(=O)CC(=O)OCCO = C=COC(=O)CC(=O)OC + water, O: loss of water | 49.9 | -2.1